# Proton affinities (calculated, isolated molecules, 298.15 K, ±0.02 eV)

## CC(=O)c1cc(C(C)C)on1

| ion formed | atom | proton affinity (eV) |
| --- | --- | --- |
| CC(=O)c1cc(C(C)C)o[nH+]1 | N | 9.020 |
| CC(=[OH+])c1cc(C(C)C)on1 | O | 8.651 |

## CC(=O)c1cc(C2CC2)on1

| ion formed | atom | proton affinity (eV) |
| --- | --- | --- |
| CC(=O)c1cc(C2CC2)o[nH+]1 | N | 9.086 |
| CC(=[OH+])c1cc(C2CC2)on1 | O | 8.603 |